**Calculated molecules in contact (isolated molecules, best geometry found, against the relaxed molecules far apart, ±0.1 kcal/mol)**

pair                                                    binding energy (kcal/mol)
FC(F)[C@@H](F)Cl with CF (fluoromethane)                4.4
C[C@@H](CCl)N=O with c1ccccc1 (benzene)                 4.7
O=C(S)CO with Fc1ccccc1 (fluorobenzene)                 4.4
O=C(CCl)NO with COC=O (methyl formate)                  5.9
C=COCBr with O=c1cc[nH]c(=O)[nH]1 (uracil)              4.4
C[N+](=O)[O-] (nitromethane) with CP (methylphosphine)  4.5

13
FC(F)[C@@H](F)Cl and CF, binding energy 4.4 kcal/mol
F 1.8395 1.3716 -1.1931
C 1.5053 0.9023 0.0294
F 2.4592 1.3001 0.8976
C 0.1881 1.5449 0.4309
F -0.7450 1.2417 -0.5086
Cl -0.3292 0.9232 1.9936
H 1.4493 -0.1822 0.0023
H 0.2896 2.6243 0.5028
C -1.4028 -1.9482 -0.4417
F -0.0280 -1.8987 -0.2500
H -1.6801 -1.1705 -1.1466
H -1.6572 -2.9296 -0.8316
H -1.8888 -1.7788 0.5149

24
C[C@@H](CCl)N=O and c1ccccc1, binding energy 4.7 kcal/mol
C -0.6317 -3.0428 1.3659
C -0.3745 -1.7801 0.5611
C 0.5693 -0.8102 1.2491
Cl -0.1744 -0.1583 2.7319
N 0.3263 -2.2133 -0.6840
O -0.3856 -2.2117 -1.6581
H -1.0877 -2.7819 2.3179
H -1.3016 -3.7077 0.8245
H 0.3037 -3.5681 1.5582
H -1.3039 -1.2845 0.2794
H 0.7928 0.0403 0.6108
H 1.4915 -1.3066 1.5388
C -1.1277 1.3958 -1.1166
C -0.8909 2.2208 -0.0214
C 0.3847 2.7303 0.2023
C 1.4224 2.4145 -0.6692
C 1.1857 1.5870 -1.7640
C -0.0895 1.0777 -1.9878
H -2.1178 0.9976 -1.2905
H -1.6945 2.4595 0.6606
H 0.5698 3.3661 1.0566
H 2.4135 2.8095 -0.4951
H 1.9926 1.3382 -2.4386
H -0.2726 0.4279 -2.8318

21
O=C(S)CO and Fc1ccccc1, binding energy 4.4 kcal/mol
O -1.6752 -1.6395 1.6889
C -0.5572 -1.8314 1.2813
S -0.2090 -3.2043 0.2176
C 0.5918 -0.9151 1.6464
O 0.1698 0.0909 2.5183
H 1.0875 -2.9171 0.0466
H 0.9887 -0.4926 0.7161
H 1.3780 -1.5153 2.1120
H -0.7896 0.0072 2.5929
F -1.9620 1.8001 0.6828
C -1.0237 1.4227 -0.1996
C -1.3052 0.3788 -1.0622
C -0.3221 -0.0156 -1.9655
C 0.9094 0.6304 -1.9920
C 1.1621 1.6783 -1.1100
C 0.1920 2.0837 -0.2006
H -2.2659 -0.1122 -1.0126
H -0.5227 -0.8317 -2.6448
H 1.6680 0.3216 -2.6966
H 2.1184 2.1813 -1.1259
H 0.3671 2.8797 0.5069